# Computed geometry and vibrations (gas phase, Å, at the energy minimum)

## C=C/C=C(\C(=O)S)N(C)C, C7H11NOS

Frequencies (harmonic, cm-1): 44, 107, 111, 146, 167, 179, 238, 247, 305, 319, 352, 382, 409, 423, 496, 510, 550, 638, 674, 737, 887, 899, 924, 924, 969, 1025, 1048, 1080, 1122, 1151, 1180, 1220, 1255, 1322, 1336, 1388, 1447, 1457, 1475, 1490, 1502, 1510, 1528, 1626, 1672, 1739, 2694, 2972, 2989, 3088, 3094, 3138, 3143, 3146, 3167, 3210, 3245
Zero-point energy: 105.9 kcal/mol
Entropy at 298.15 K (vibrations below 60 cm^-1 counted as 60): 437.1 J/(mol K)
Rotational constants (GHz): 1.368, 0.894, 0.616

21
C=C/C=C(\C(=O)S)N(C)C C7H11NOS
H 0.66 -1.71 -1.62
C -0.56 2.09 -1.12
H 0.04 -1.19 2.47
C -1.22 2.52 -2.20
H -0.90 0.01 -1.54
H -0.94 -2.16 -0.99
C 0.88 0.96 1.26
H 2.71 1.28 2.56
H -1.69 1.83 -2.89
C -0.18 -1.83 1.62
C -0.46 0.67 -0.81
N 0.40 -1.26 0.40
H -1.27 -1.93 1.53
H -1.30 3.58 -2.42
C 0.13 -2.10 -0.75
S 2.42 0.22 1.79
O 0.50 2.03 1.65
C 0.18 0.11 0.24
H -0.11 2.79 -0.44
H 0.49 -3.10 -0.54
H 0.25 -2.81 1.80

## C=C/C=C(/C(=O)SC)[C@@H]1CO1, C8H10O2S

Frequencies (harmonic, cm-1): 35, 71, 88, 111, 122, 133, 160, 214, 231, 256, 289, 349, 420, 426, 523, 574, 677, 695, 741, 766, 844, 888, 935, 943, 966, 982, 986, 994, 1030, 1050, 1103, 1159, 1171, 1176, 1229, 1282, 1326, 1342, 1356, 1431, 1467, 1468, 1478, 1526, 1633, 1671, 1721, 3066, 3118, 3127, 3149, 3160, 3166, 3168, 3213, 3219, 3248
Zero-point energy: 102.5 kcal/mol
Entropy at 298.15 K (vibrations below 60 cm^-1 counted as 60): 460.7 J/(mol K)
Rotational constants (GHz): 1.563, 0.621, 0.456

21
C=C/C=C(/C(=O)SC)[C@@H]1CO1 C8H10O2S
C -0.69 -1.30 -0.36
C 3.71 -1.17 -0.27
C 0.18 -0.11 -0.18
C 1.52 -0.13 -0.15
H -1.25 -1.46 1.76
C -2.58 2.92 0.05
H 4.35 -2.03 -0.39
H -1.14 -1.42 -1.34
H -2.34 -2.40 0.61
H 1.92 -2.25 -0.43
S -2.26 1.15 -0.01
O -0.26 -2.53 0.23
H -2.14 3.41 -0.81
H -2.16 3.35 0.96
H 4.19 -0.21 -0.13
H -3.66 3.04 0.04
H 2.01 0.83 -0.01
C 2.38 -1.29 -0.30
C -1.40 -1.89 0.78
O 0.11 2.28 -0.01
C -0.49 1.22 -0.06